Bonds broken and formed, computed (isolated molecules, 298.15 K, bond dissociation enthalpies in kcal/mol, ±0.6 kcal/mol)

CC(=O)NC1CC(C=O)OC1=O + water, O -> methanol, CO + O=CNC1CC(C=O)OC1=O; broken C-C in CC(=O)NC1CC(C=O)OC1=O 90.4, O-H in water, O 118.6; formed C-O in methanol, CO 91.8, C-H in O=CNC1CC(C=O)OC1=O 95.8; ΔH 209.0 - 187.6 = 21.4 kcal/mol

CC(=O)NC1CC(Cl)OC1=O + chlorine, ClCl -> hydrogen chloride, Cl + CC(=O)NC1(Cl)CC(Cl)OC1=O; broken H-C in CC(=O)NC1CC(Cl)OC1=O 84.2, Cl-Cl in chlorine, ClCl 57.8; formed H-Cl in hydrogen chloride, Cl 103.0, C-Cl in CC(=O)NC1(Cl)CC(Cl)OC1=O 66.0; ΔH 142.0 - 169.0 = -27.0 kcal/mol

CC(=O)NC1CC(N(C)C)OC1=O + ammonia, N -> CC(=O)NC1CC(N)OC1=O + dimethylamine, CNC; broken C-N in CC(=O)NC1CC(N(C)C)OC1=O 84.2, N-H in ammonia, N 107.2; formed C-N in CC(=O)NC1CC(N)OC1=O 92.8, N-H in dimethylamine, CNC 93.8; ΔH 191.4 - 186.6 = 4.8 kcal/mol

CC(=O)NC1CC(NC(C)=O)C(=O)O1 + methane, C -> acetone, CC(C)=O + CC(=O)NC1CC(N)OC1=O; broken C-N in CC(=O)NC1CC(NC(C)=O)C(=O)O1 96.4, C-H in methane, C 104.7; formed C-C in acetone, CC(C)=O 84.2, N-H in CC(=O)NC1CC(N)OC1=O 105.3; ΔH 201.1 - 189.5 = 11.6 kcal/mol